Torsional profiles (computed, gas phase, the rest relaxed at each angle, atoms numbered as in the SMILES, hydrogens last, machine-learned potential, ±0.4 kJ/mol)

CC(C)/C=N/O

C1-C2-C4-N5 angle (degrees): energy (kJ/mol)
-150: 4
-120: 0
-90: 3
-60: 8
-30: 4
0: 1
30: 4
60: 8
90: 3
120: 0
150: 4
180: 8

CC(=S)[S@@](C)=O

C1-C2-S4-C5 angle (degrees): energy (kJ/mol)
-150: 4
-120: 0
-90: 3
-60: 14
-30: 27
0: 33
30: 23
60: 11
90: 12
120: 21
150: 22
180: 14

O=COCCl

C2-O3-C4-Cl5 angle (degrees): energy (kJ/mol)
-150: 7
-120: 5
-90: 0
-60: 6
-30: 29
0: 44
30: 29
60: 6
90: 0
120: 5
150: 7
180: 6

O=C[C@@H](O)Cl

O1-C2-C3-O4 angle (degrees): energy (kJ/mol)
-150: 23
-120: 23
-90: 25
-60: 20
-30: 5
0: 0
30: 14
60: 24
90: 20
120: 15
150: 17
180: 23

C1=CC=CC(Cc2ccccc2)C=C1

C5-C6-C7-C8 angle (degrees): energy (kJ/mol)
-150: 7
-120: 2
-90: 0
-60: 2
-30: 7
0: 10
30: 7
60: 2
90: 0
120: 2
150: 7
180: 10